## Electron affinities of radicals (computed, isolated molecules, 298.15 K, machine-learned potential, ±2 kJ/mol)

| radical | anion | electron affinity (kJ/mol) |
| --- | --- | --- |
| [CH2]C(=O)N1C=CC=CC1 | [CH2-]C(=O)N1C=CC=CC1 | 198.3 |
| COc1csc(C([O])=O)n1 | COc1csc(C(=O)[O-])n1 | 382.7 |